Bonds broken and formed, computed (isolated molecules, 298.15 K, bond dissociation enthalpies in kcal/mol, from a machine-learned potential, ±0.5 kcal/mol)

NC(=O)OC(=O)CC(=O)O + C -> CC(=O)CC(=O)O + NC(=O)O
Broken: C-O in NC(=O)OC(=O)CC(=O)O 92.3, C-H in C 104.7
Formed: C-C in CC(=O)CC(=O)O 86.0, O-H in NC(=O)O 109.9
ΔH = 197.0 - 195.9 = 1.1 kcal/mol